# Proton affinities, computed (gas phase, 298.15 K, from a machine-learned potential, ±3 kJ/mol)

## CC(=O)NCC(=O)Nc1cccc([N+](=O)[O-])c1

ion formed: atom | proton affinity (kJ/mol)
- CC(=[OH+])NCC(=O)Nc1cccc([N+](=O)[O-])c1: O | 895
- CC(=O)NCC(=[OH+])Nc1cccc([N+](=O)[O-])c1: O | 894

## CC(=O)Oc1csc(S(C)(=O)=O)n1

- CC(=O)Oc1csc(S(C)(=O)=O)[nH+]1: N | 881
- CC(=[OH+])Oc1csc(S(C)(=O)=O)n1: O | 843
- CC(=O)Oc1csc(S(C)(=O)=[OH+])n1: O | 809